**Isomers, calculated (isolated molecules, 298.15 K)**

**C16H29FO4 (±1.3 kJ/mol)**

isomer: relative enthalpy (kJ/mol)
CCOCC[C@H]1[C@@H](F)OC[C@H]2CCC[C@H](OCC)[C@]21OC: 0
CCOCC[C@H]1[C@H](F)OC[C@H]2CCC[C@@H](OCC)[C@@]21OC: 7
CCOCC[C@H]1[C@H](F)OC[C@@H]2CCC[C@H](OCC)[C@@]21OC: 9
CCOCC[C@H]1[C@H](F)OC[C@@H]2CCC[C@H](OCC)[C@]21OC: 11

**C2H2F2O (±0.6 kJ/mol)**

F[C@H]1O[C@@H]1F: 0
F[C@H]1O[C@H]1F: 8

**C19H19N3O2 (±4 kJ/mol)**

CCc1cccc(C(=O)Nc2[nH]cnc2[C@H](O)c2ccccc2)c1: 0
CC(C)c1nc2ccccc2cc1O[C@H]1CCOc2cnncc21: 197
C#CNC(=O)c1ccc([C@H](C)c2cnon2)c(CC(C=C)C=C)c1: 570

**C12H11NO3 (±1.1 kJ/mol)**

CC(=O)O/C=C(\O)Cc1ccc(C#N)cc1: 0
CC(=O)O/C=C(/O)Cc1ccc(C#N)cc1: 14

**C9H12F2 (±0.9 kJ/mol)**

FC(F)/C(=C/C1CC1)C1CC1: 0
FC(F)/C(=C\C1CC1)C1CC1: 8

**C11H17BBrN3O5 (±1.3 kJ/mol)**

CC[C@H]1C[C@H](/C=N/O)[C@@H](Br)N1[C@@H](B(O)O)[C@@H](C=O)OC#N: 0
CC[C@H]1C[C@@H](/C=N/O)[C@H](Br)N1[C@H](B(O)O)[C@H](C=O)OC#N: 1
CC[C@H]1C[C@H](/C=N/O)[C@H](Br)N1[C@H](B(O)O)[C@H](C=O)OC#N: 1
CC[C@H]1C[C@@H](/C=N/O)[C@H](Br)N1[C@@H](B(O)O)[C@H](C=O)OC#N: 12

**C5H11BO4 (±0.8 kJ/mol)**

OCC[C@H](O)/C=C\B(O)O: 0
OCC[C@H](O)/C=C/B(O)O: 1

**C11H20F2N4OS (±1.2 kJ/mol)**

C=C[C@H](S[C@H]1N[C@@H]1NC)[C@@]1(N(O)C(F)F)CCNC1: 0
C=C[C@H](S[C@H]1N[C@@H]1NC)[C@]1(N(O)C(F)F)CCNC1: 13
C=C[C@H](S[C@H]1N[C@H]1NC)[C@]1(N(O)C(F)F)CCNC1: 16
C=C[C@H](S[C@H]1N[C@H]1NC)[C@@]1(N(O)C(F)F)CCNC1: 22